Calculated electron affinities of radicals (gas phase, 298.15 K, machine-learned potential, ±0.02 eV):

radical: anion, electron affinity (eV)
- CC(C)C1CC[N]O1: CC(C)C1CC[N-]O1, 0.344
- [NH]C(CC=O)CC1CC1: [NH-]C(CC=O)CC1CC1, 1.356
- [CH2]C(=O)NCOC(=O)CC1CO1: [CH2-]C(=O)NCOC(=O)CC1CO1, 1.952
- NC([CH]C=O)CC1CC1: NC([CH-]C=O)CC1CC1, 1.956
- CSCNC(=O)[CH]CF: CSCNC(=O)[CH-]CF, 2.250
- CC(=O)NCOC(=O)[CH]C1CO1: CC(=O)NCOC(=O)[CH-]C1CO1, 2.405
- CSC[N]C(=O)CCF: CSC[N-]C(=O)CCF, 3.098
- CC(=O)[N]COC(=O)CC1CO1: CC(=O)[N-]COC(=O)CC1CO1, 3.165